Calculated bond lengths and angles (isolated molecules, atoms numbered as in the SMILES, hydrogens last):

**C[C@@H](CNNC(=O)O)/C(=N/O)[C@@]1(C)[C@@](S)(Cl)C[C@H](C(N)=O)[C@]1(F)S**

bond,length (Å)
C1-C2,1.525
C2-C3,1.529
C3-N4,1.466
N4-N5,1.400
N5-C6,1.354
C6=O7,1.209
C6-O8,1.352
C2-C9,1.525
C9=N10,1.278
N10-O11,1.392
C9-C12,1.536
C12-C13,1.537
C12-C14,1.581
C14-S15,1.818
C14-Cl16,1.810
C14-C17,1.526
C17-C18,1.517
C18-C19,1.519
C19-N20,1.353
C19=O21,1.219
C18-C22,1.552
C22-F23,1.392
C22-S24,1.829
C22-C12,1.581

angle,value (degrees)
C1-C2-C3,111.9
C1-C2-C9,111.7
C3-C2-C9,109.0
C2-C3-N4,108.7
C3-N4-N5,110.9
N4-N5-C6,120.3
N5-C6-O7,125.3
N5-C6-O8,110.6
O7-C6-O8,124.0
C2-C9-N10,110.8
C2-C9-C12,122.8
N10-C9-C12,125.8
C9-N10-O11,113.9
C9-C12-C13,106.9

**C[C@@H](CNNC(=O)O)/C(=N/O)[C@]1(C)[C@](S)(Cl)C[C@H](C(N)=O)[C@@]1(F)S**

bond,length (Å)
C1-C2,1.525
C2-C3,1.530
C3-N4,1.465
N4-N5,1.399
N5-C6,1.354
C6=O7,1.210
C6-O8,1.352
C2-C9,1.527
C9=N10,1.278
N10-O11,1.399
C9-C12,1.542
C12-C13,1.538
C12-C14,1.568
C14-S15,1.816
C14-Cl16,1.814
C14-C17,1.519
C17-C18,1.520
C18-C19,1.537
C19-N20,1.356
C19=O21,1.214
C18-C22,1.563
C22-F23,1.387
C22-S24,1.810
C22-C12,1.592

angle,value (degrees)
C1-C2-C3,111.7
C1-C2-C9,112.4
C3-C2-C9,108.7
C2-C3-N4,108.7
C3-N4-N5,111.0
N4-N5-C6,120.6
N5-C6-O7,125.4
N5-C6-O8,110.7
O7-C6-O8,124.0
C2-C9-N10,110.1
C2-C9-C12,122.3
N10-C9-C12,126.8
C9-N10-O11,115.6
C9-C12-C13,106.8

**C[C@@H](CNO)[C@@H]1C[C@H]1C(F)(F)F**

bond,length (Å)
C1-C2,1.524
C2-C3,1.529
C3-N4,1.456
N4-O5,1.443
C2-C6,1.508
C6-C7,1.505
C7-C8,1.501
C8-C9,1.487
C9-F10,1.341
C9-F11,1.341
C9-F12,1.340
C8-C6,1.499

angle,value (degrees)
C1-C2-C3,109.8
C1-C2-C6,110.8
C3-C2-C6,111.3
C2-C3-N4,116.3
C3-N4-O5,107.5
C2-C6-C7,120.7
C2-C6-C8,118.3
C7-C6-C8,59.9
C6-C7-C8,59.8
C7-C8-C9,119.3
C7-C8-C6,60.2
C9-C8-C6,119.5
C8-C9-F10,111.6
C8-C9-F11,112.3

**C[C@@H](CNO)c1cc[nH]n1**

bond,length (Å)
C1-C2,1.523
C2-C3,1.532
C3-N4,1.457
N4-O5,1.437
C2-C6,1.497
C6:C7,1.411
C7:C8,1.376
C8:N9,1.349
N9:N10,1.344
N10:C6,1.333

angle,value (degrees)
C1-C2-C3,110.0
C1-C2-C6,112.4
C3-C2-C6,111.3
C2-C3-N4,111.3
C3-N4-O5,108.2
C2-C6-C7,129.5
C2-C6-N10,119.6
C7-C6-N10,110.9
C6-C7-C8,105.0
C7-C8-N9,106.4
C8-N9-N10,112.8
N9-N10-C6,104.9